# Bond strengths of SC=CS (calculated, isolated molecules, 298.15 K, from a machine-learned potential, ±0.4 kcal/mol)

| bond | radicals formed | bond dissociation enthalpy (kcal/mol) |
| --- | --- | --- |
| C-H | S[C]=CS + [H] (hydrogen atom) | 104.3 |
| C-S | [SH] (sulfanyl radical) + [CH]=CS | 87.5 |
| S-H | [S]C=CS + [H] (hydrogen atom) | 74.1 |